Conformers, calculated (isolated molecules, atoms numbered as in the SMILES, hydrogens last, from a machine-learned potential, ±0.004 eV)

CC(C)(C)[C@H]1NC[C@H]2[C@@H]3S[C@@H]3C[C@H](OC(F)(F)F)[C@@H]2[C@@H]1O:

| conformer | shape | ΔE (eV) |
| --- | --- | --- |
| 1 | C1-C2-C5-N6 66°; C12-C13-O14-C15 137°; C13-O14-C15-F16 175°; C19-C20-O21-H43 75°; hydrogen bond O21-H···O14 2.11 Å | 0.000 |
| 2 | C1-C2-C5-N6 163°; C12-C13-O14-C15 118°; C13-O14-C15-F16 180°; C19-C20-O21-H43 70°; hydrogen bond O21-H···O14 2.06 Å | 0.014 |

CS(=O)(=O)c1cocc1-c1ccccc1:

| conformer | shape | ΔE (eV) |
| --- | --- | --- |
| 1 | C1-S2-C5-C6 -120°; C8-C9-C10-C11 -136° | 0.000 |
| 2 | C1-S2-C5-C6 11°; C8-C9-C10-C11 139° | 0.177 |

O=C(Nc1cnoc1)c1cccc(C(F)(F)F)c1:

| conformer | shape | ΔE (eV) |
| --- | --- | --- |
| 1 | O1-C2-N3-C4 1°; C2-N3-C4-C5 178°; O1-C2-C9-C10 -23°; C12-C13-C14-F15 -32° | 0.000 |
| 2 | O1-C2-N3-C4 -1°; C2-N3-C4-C5 -178°; O1-C2-C9-C10 -156°; C12-C13-C14-F15 151° | 0.017 |
| 3 | O1-C2-N3-C4 1°; C2-N3-C4-C5 -10°; O1-C2-C9-C10 -25°; C12-C13-C14-F15 -30° | 0.066 |
| 4 | O1-C2-N3-C4 0°; C2-N3-C4-C5 -7°; O1-C2-C9-C10 -24°; C12-C13-C14-F15 125° | 0.067 |
| 5 | O1-C2-N3-C4 1°; C2-N3-C4-C5 -11°; O1-C2-C9-C10 154°; C12-C13-C14-F15 -93° | 0.086 |

COC(=O)c1cncc(C)c1C(=O)O:

| conformer | shape | ΔE (eV) |
| --- | --- | --- |
| 1 | C1-O2-C3-O4 -1°; O2-C3-C5-C6 -1°; C9-C11-C12-O13 -79°; C11-C12-O14-H23 180° | 0.000 |
| 2 | C1-O2-C3-O4 0°; O2-C3-C5-C6 11°; C9-C11-C12-O13 72°; C11-C12-O14-H23 -179° | 0.001 |
| 3 | C1-O2-C3-O4 -2°; O2-C3-C5-C6 154°; C9-C11-C12-O13 -65°; C11-C12-O14-H23 -179° | 0.033 |
| 4 | C1-O2-C3-O4 1°; O2-C3-C5-C6 36°; C9-C11-C12-O13 -43°; C11-C12-O14-H23 22°; hydrogen bond O14-H···O4 1.71 Å | 0.081 |

COC(=O)[C@H]1CC[C@H]([C@H]2CO2)C1=O:

| conformer | shape | ΔE (eV) |
| --- | --- | --- |
| 1 | C1-O2-C3-O4 -3°; O2-C3-C5-C6 155°; C7-C8-C9-C10 -151° | 0.000 |
| 2 | C1-O2-C3-O4 -3°; O2-C3-C5-C6 150°; C7-C8-C9-C10 -142° | 0.002 |
| 3 | C1-O2-C3-O4 2°; O2-C3-C5-C6 -61°; C7-C8-C9-C10 -151° | 0.040 |
| 4 | C1-O2-C3-O4 3°; O2-C3-C5-C6 -52°; C7-C8-C9-C10 -141° | 0.042 |
| 5 | C1-O2-C3-O4 -3°; O2-C3-C5-C6 155°; C7-C8-C9-C10 -19° | 0.067 |

COC(=O)[C@H]1CC[C@@H]([C@H]2CO2)C1=O:

| conformer | shape | ΔE (eV) |
| --- | --- | --- |
| 1 | C1-O2-C3-O4 -3°; O2-C3-C5-C6 143°; C7-C8-C9-C10 -152° | 0.000 |
| 2 | C1-O2-C3-O4 0°; O2-C3-C5-C6 102°; C7-C8-C9-C10 -151° | 0.005 |
| 3 | C1-O2-C3-O4 1°; O2-C3-C5-C6 -79°; C7-C8-C9-C10 -151° | 0.028 |
| 4 | C1-O2-C3-O4 2°; O2-C3-C5-C6 -59°; C7-C8-C9-C10 -150° | 0.037 |